Conformers, calculated (gas phase, atoms numbered as in the SMILES, hydrogens last, ±0.1 kcal/mol):

**C=C[C@H](C[C@@H](C=C)c1ccccc1)C(C)=O**

conformer: shape | relative energy (kcal/mol)
- 1: C1-C2-C3-C4 -122°; C2-C3-C4-C5 -179°; C3-C4-C5-C6 -175°; C4-C5-C6-C7 1°; C4-C5-C8-C9 -67° | 0.00
- 2: C1-C2-C3-C4 -123°; C2-C3-C4-C5 -178°; C3-C4-C5-C6 -174°; C4-C5-C6-C7 -112°; C4-C5-C8-C9 118° | 0.05
- 3: C1-C2-C3-C4 103°; C2-C3-C4-C5 176°; C3-C4-C5-C6 -175°; C4-C5-C6-C7 1°; C4-C5-C8-C9 -69° | 0.81
- 4: C1-C2-C3-C4 -123°; C2-C3-C4-C5 68°; C3-C4-C5-C6 68°; C4-C5-C6-C7 -116°; C4-C5-C8-C9 -43° | 1.39

**C=C[C@H](C[C@@H](C=C)c1ccccc1)OC(C)=O**

- 1: C1-C2-C3-C4 -126°; C2-C3-C4-C5 -178°; C3-C4-C5-C6 -180°; C4-C5-C6-C7 2°; C4-C5-C8-C9 -71° | 0.00
- 2: C1-C2-C3-C4 -125°; C2-C3-C4-C5 -179°; C3-C4-C5-C6 -179°; C4-C5-C6-C7 -113°; C4-C5-C8-C9 -62° | 0.34
- 3: C1-C2-C3-C4 -6°; C2-C3-C4-C5 -177°; C3-C4-C5-C6 -178°; C4-C5-C6-C7 -113°; C4-C5-C8-C9 117° | 1.02
- 4: C1-C2-C3-C4 -128°; C2-C3-C4-C5 66°; C3-C4-C5-C6 66°; C4-C5-C6-C7 -116°; C4-C5-C8-C9 -52° | 1.10
- 5: C1-C2-C3-C4 -105°; C2-C3-C4-C5 -60°; C3-C4-C5-C6 166°; C4-C5-C6-C7 7°; C4-C5-C8-C9 -62° | 1.11